Conformers of COC[C@@H]1C(=O)OC[C@H]1Br (computed, isolated molecules, atoms numbered as in the SMILES, hydrogens last, from a machine-learned potential, ±0.1 kcal/mol):

conformer: shape | relative energy (kcal/mol)
1: C1-O2-C3-C4 -173°; O2-C3-C4-C5 67° | 0.00
2: C1-O2-C3-C4 -174°; O2-C3-C4-C5 63° | 0.63
3: C1-O2-C3-C4 178°; O2-C3-C4-C5 177° | 1.97
4: C1-O2-C3-C4 179°; O2-C3-C4-C5 -179° | 2.20
5: C1-O2-C3-C4 75°; O2-C3-C4-C5 172° | 2.54